# Calculated conformers (gas phase, atoms numbered as in the SMILES, hydrogens last, from a machine-learned potential, ±0.1 kcal/mol)

## CS[N@@]1C[C@@H]1[Si](C)(C)C

conformer: shape | energy above the lowest (kcal/mol)
1: C1-S2-N3-C4 -158°; C4-C5-Si6-C7 -139° | 0.00
2: C1-S2-N3-C4 98°; C4-C5-Si6-C7 -138° | 0.22

## C1CCC[C@@]23SCCC[C@@H]2CNCC[C@H]3CC1

1: C4 on C5 axial; C15 on C5 equatorial; C11 on C10 axial | 0.00
2: C4 on C5 axial; C15 on C5 equatorial; C11 on C10 axial | 0.76
3: differs in other angles | 7.39
4: differs in other angles | 7.83

## C=CC[C@@H]1C=CCC[C@@H]1C=C

1: C1-C2-C3-C4 111°; C2-C3-C4-C5 -175°; C8-C9-C10-C11 111° | 0.00
2: C1-C2-C3-C4 118°; C2-C3-C4-C5 -63°; C8-C9-C10-C11 -3° | 0.61
3: C1-C2-C3-C4 -115°; C2-C3-C4-C5 -60°; C8-C9-C10-C11 -2° | 0.81
4: C1-C2-C3-C4 129°; C2-C3-C4-C5 64°; C8-C9-C10-C11 126° | 0.92
5: C1-C2-C3-C4 -105°; C2-C3-C4-C5 68°; C8-C9-C10-C11 -4° | 1.95

## O=C(Cc1ccco1)OP(=O)(O)O

1: O1-C2-C3-C4 -11°; C2-C3-C4-C5 107°; O1-C2-O9-P10 -13°; C2-O9-P10-O11 -80°; O9-P10-O12-H19 116°; hydrogen bond O13-H···O1 1.99 Å | 0.00
2: O1-C2-C3-C4 -7°; C2-C3-C4-C5 106°; O1-C2-O9-P10 9°; C2-O9-P10-O11 -168°; O9-P10-O12-H19 105°; hydrogen bond O13-H···O1 1.89 Å | 0.10
3: O1-C2-C3-C4 120°; C2-C3-C4-C5 116°; O1-C2-O9-P10 7°; C2-O9-P10-O11 -168°; O9-P10-O12-H19 108°; hydrogen bond O13-H···O1 1.90 Å | 0.49
4: O1-C2-C3-C4 -122°; C2-C3-C4-C5 90°; O1-C2-O9-P10 11°; C2-O9-P10-O11 79°; O9-P10-O12-H19 56°; hydrogen bond O12-H···O1 2.02 Å | 0.81
5: O1-C2-C3-C4 130°; C2-C3-C4-C5 116°; O1-C2-O9-P10 11°; C2-O9-P10-O11 77°; O9-P10-O12-H19 59°; hydrogen bond O12-H···O1 2.05 Å | 1.36

## CC(=O)Oc1cc(C2CC2)oc1C(C)(C)C

1: C1-C2-O4-C5 -178°; C2-O4-C5-C6 96°; C6-C7-C8-C9 143°; O11-C12-C13-C14 55° | 0.00
2: C1-C2-O4-C5 -180°; C2-O4-C5-C6 88°; C6-C7-C8-C9 19°; O11-C12-C13-C14 -178° | 0.51
3: C1-C2-O4-C5 -179°; C2-O4-C5-C6 -62°; C6-C7-C8-C9 17°; O11-C12-C13-C14 176° | 0.57
4: C1-C2-O4-C5 179°; C2-O4-C5-C6 53°; C6-C7-C8-C9 24°; O11-C12-C13-C14 112° | 1.34

## C=CC[C@@H](C(C)=O)[P@@](C(F)F)N(C(N)=O)C(=O)c1nnn[nH]1

1: C1-C2-C3-C4 108°; C2-C3-C4-C5 62°; C3-C4-C5-C6 -106°; C3-C4-P8-C9 103°; C4-P8-C9-F10 172°; hydrogen bond N14-H···O17 1.85 Å; hydrogen bond N22-H···O7 1.84 Å | 0.00
2: C1-C2-C3-C4 5°; C2-C3-C4-C5 65°; C3-C4-C5-C6 36°; C3-C4-P8-C9 77°; C4-P8-C9-F10 155°; hydrogen bond N14-H···N19 2.24 Å; hydrogen bond N22-H···O7 2.07 Å | 4.77
3: C1-C2-C3-C4 -29°; C2-C3-C4-C5 177°; C3-C4-C5-C6 -98°; C3-C4-P8-C9 112°; C4-P8-C9-F10 13°; hydrogen bond N14-H···O17 1.87 Å | 7.77